# Enthalpies of homolysis, computed (isolated molecules, 298.15 K, some bonds left out, machine-learned potential, ±0.6 kcal/mol)

## C=Cc1c[nH]c2cc(N)ccc12

bond: radicals formed, enthalpy of homolysis (kcal/mol)
N-H: C=CC1=C[N]c2cc(N)ccc21 + [H], 83.1
N-H: C=Cc1c[nH]c2cc([NH])ccc12 + [H], 87.9
C-H: C=[C]c1c[nH]c2cc(N)ccc12 + [H], 102.9
C-N: C=Cc1c[nH]c2c[c]ccc12 + [NH2], 103.5
C-H: [CH]=Cc1c[nH]c2cc(N)ccc12 + [H], 110.4
C-H: C=Cc1c[nH]c2cc(N)c[c]c12 + [H], 111.6
C-H: C=Cc1c[nH]c2cc(N)[c]cc12 + [H], 113.5
C-H: C=Cc1c[nH]c2[c]c(N)ccc12 + [H], 114.3
C-H: C=Cc1[c][nH]c2cc(N)ccc12 + [H], 117.8
C-C: [CH]=C + Nc1ccc2[c]c[nH]c2c1, 123.6

## CC(=O)C=C(O)C(N)=O

C-C: [CH3] + NC(=O)C(O)=C[C]=O, 90.3
O-H: CC(=O)C=C([O])C(N)=O + [H], 95.2
C-H: [CH2]C(=O)C=C(O)C(N)=O + [H], 95.9
C-N: CC(=O)C=C(O)[C]=O + [NH2], 104.8
C-C: C[C]=O + [CH]=C(O)C(N)=O, 105.8
C-H: CC(=O)[C]=C(O)C(N)=O + [H], 114.4
N-H: CC(=O)C=C(O)C([NH])=O + [H], 116.9
C-O: CC(=O)C=[C]C(N)=O + [OH], 121.5

## COC(=O)C1CCCCCC2CC21

C-O: [CH3] + [O]C(=O)C1CCCCCC2CC21, 87.2
C-C: CO[C]=O + [CH]1CCCCCC2CC12, 89.8
C-H: COC(=O)[C]1CCCCCC2CC12 + [H], 89.9
C-H: COC(=O)C1CC[CH]CCC2CC21 + [H], 95.8
C-H: COC(=O)C1CCCC[CH]C2CC21 + [H], 96.0
C-H: COC(=O)C1C[CH]CCCC2CC21 + [H], 96.2
C-H: COC(=O)C1CCC[CH]CC2CC21 + [H], 98.6
C-H: COC(=O)C1[CH]CCCCC2CC21 + [H], 98.8
C-H: [CH2]OC(=O)C1CCCCCC2CC21 + [H], 99.8
C-O: C[O] + O=[C]C1CCCCCC2CC12, 100.3
C-H: COC(=O)C1CCCCC[C]2CC21 + [H], 105.4
C-H: COC(=O)C1CCCCCC2C[C]21 + [H], 107.2
C-H: COC(=O)C1CCCCCC2[CH]C21 + [H], 108.5

## C=C(C=O)C1(C#CNC(=O)NC2Cc3n[nH]nc32)CCC1CN

C-N: C=C(C=O)C1(C#C[NH])CCC1CN + O=[C]NC1Cc2n[nH]nc21, 82.1
C-N: [CH2]C1CCC1(C#CNC(=O)NC1Cc2n[nH]nc21)C(=C)C=O + [NH2], 86.0
C-H: C=C(C=O)C1(C#CNC(=O)N[C]2Cc3n[nH]nc32)CCC1CN + [H], 87.5
C-C: C=C(C=O)C1(C#CNC(=O)NC2Cc3n[nH]nc32)[CH]CC1 + [CH2]N, 87.6
N-H: C=C(C=O)C1(C#C[N]C(=O)NC2Cc3n[nH]nc32)CCC1CN + [H], 90.1
C-H: C=C([C]=O)C1(C#CNC(=O)NC2Cc3n[nH]nc32)CCC1CN + [H], 90.2
C-C: C=[C]C=O + NCC1CC[C]1C#CNC(=O)NC1Cc2n[nH]nc21, 90.6
C-H: C=C(C=O)C1(C#CNC(=O)NC2Cc3n[nH]nc32)CCC1[CH]N + [H], 91.3
C-C: C=[C]C1(C#CNC(=O)NC2Cc3n[nH]nc32)CCC1CN + [CH]=O, 94.7
C-H: C=C(C=O)C1(C#CNC(=O)NC2[CH]c3n[nH]nc32)CCC1CN + [H], 95.7
C-N: C=C(C=O)C1(C#CNC([NH])=O)CCC1CN + [CH]1Cc2n[nH]nc21, 95.8
C-H: C=C(C=O)C1(C#CNC(=O)NC2Cc3n[nH]nc32)CC[C]1CN + [H], 98.4
C-H: C=C(C=O)C1(C#CNC(=O)NC2Cc3n[nH]nc32)C[CH]C1CN + [H], 99.3
C-H: C=C(C=O)C1(C#CNC(=O)NC2Cc3n[nH]nc32)[CH]CC1CN + [H], 100.0
N-H: C=C(C=O)C1(C#CNC(=O)NC2Cc3n[nH]nc32)CCC1C[NH] + [H], 100.3
C-C: C=C(C=O)[C]1CCC1CN + [C]#CNC(=O)NC1Cc2n[nH]nc21, 101.3
C-N: C=C(C=O)C1(C#CN[C]=O)CCC1CN + [NH]C1Cc2n[nH]nc21, 103.8
N-H: C=C(C=O)C1(C#CNC(=O)NC2CC3=N[N]N=C32)CCC1CN + [H], 104.3
N-H: C=C(C=O)C1(C#CNC(=O)[N]C2Cc3n[nH]nc32)CCC1CN + [H], 110.0
C-H: [CH]=C(C=O)C1(C#CNC(=O)NC2Cc3n[nH]nc32)CCC1CN + [H], 111.8
C-N: [C]#CC1(C(=C)C=O)CCC1CN + [NH]C(=O)NC1Cc2n[nH]nc21, 126.8